**Conformers, computed (gas phase, atoms numbered as in the SMILES, hydrogens last, ±0.1 kcal/mol)**

CC(=O)N[C@H]1CC[C@@H](C2CC2)C1:

conformer: shape | ΔE (kcal/mol)
1: C1-C2-N4-C5 179°; C2-N4-C5-C6 156°; C7-C8-C9-C10 -157° | 0.00
2: C1-C2-N4-C5 -179°; C2-N4-C5-C6 84°; C7-C8-C9-C10 -84° | 0.12
3: C1-C2-N4-C5 -178°; C2-N4-C5-C6 84°; C7-C8-C9-C10 -158° | 0.18
4: C1-C2-N4-C5 -179°; C2-N4-C5-C6 -57°; C7-C8-C9-C10 -158° | 0.26
5: C1-C2-N4-C5 -176°; C2-N4-C5-C6 170°; C7-C8-C9-C10 -153° | 0.44

CC(C)(C)C[C@H](O)[C@@H](O)Oc1ccccc1:

1: C1-C2-C5-C6 -61°; C2-C5-C6-O7 -78°; C5-C6-O7-H29 177°; C5-C6-C8-O9 63°; C6-C8-O9-H31 40°; hydrogen bond O9-H···O7 2.23 Å | 0.00
2: C1-C2-C5-C6 -43°; C2-C5-C6-O7 -60°; C5-C6-O7-H29 176°; C5-C6-C8-O9 67°; C6-C8-O9-H31 39°; hydrogen bond O9-H···O7 2.20 Å | 0.02
3: C1-C2-C5-C6 67°; C2-C5-C6-O7 -145°; C5-C6-O7-H29 177°; C5-C6-C8-O9 64°; C6-C8-O9-H31 39°; hydrogen bond O9-H···O7 2.20 Å | 0.58
4: C1-C2-C5-C6 159°; C2-C5-C6-O7 -177°; C5-C6-O7-H29 175°; C5-C6-C8-O9 59°; C6-C8-O9-H31 40°; hydrogen bond O9-H···O7 2.26 Å | 1.38
5: C1-C2-C5-C6 66°; C2-C5-C6-O7 -70°; C5-C6-O7-H29 -68°; C5-C6-C8-O9 -63°; C6-C8-O9-H31 62° | 2.61

C[C@H]1C[C@H](S(N)(=O)=O)[C@H](F)[C@@H]1CCCn1cnnn1:

1: C3-C4-S5-N6 -168°; C4-S5-N6-H27 -136°; C9-C11-C12-C13 55°; C11-C12-C13-C14 80°; C12-C13-C14-N15 -60° | 0.00
2: C3-C4-S5-N6 -168°; C4-S5-N6-H27 -136°; C9-C11-C12-C13 57°; C11-C12-C13-C14 59°; C12-C13-C14-N15 55° | 0.51
3: C3-C4-S5-N6 -53°; C4-S5-N6-H27 140°; C9-C11-C12-C13 60°; C11-C12-C13-C14 178°; C12-C13-C14-N15 -179° | 0.55
4: C3-C4-S5-N6 -58°; C4-S5-N6-H27 -59°; C9-C11-C12-C13 63°; C11-C12-C13-C14 179°; C12-C13-C14-N15 180° | 1.53